Relaxed molecules, calculated positions (bohr). Atoms in the order of the SMILES, hydrogens last

C1: at (0.936, 1.685, 3.579)
C2: at (2.149, 1.453, 1.035)
C3: at (1.304, 0.128, -0.942)
C4: at (-1.018, -1.402, -1.018)
C5: at (-2.433, -1.687, -3.382)
O6: at (-0.863, -3.684, -2.489)
H7: at (-0.646, 0.402, 3.824)
H8: at (2.309, 1.302, 5.064)
H9: at (0.249, 3.605, 3.876)
H10: at (3.888, 2.504, 0.781)
H11: at (2.384, 0.131, -2.683)
H12: at (-2.061, -1.633, 0.725)
H13: at (-4.443, -2.062, -3.309)
H14: at (-1.752, -0.739, -5.063)

SMILES: C/C=C\[C@H]1CO1

---

O1: at (3.910, 0.621, 5.601)
C2: at (2.107, -0.701, 6.046)
C3: at (-0.231, -0.809, 4.432)
C4: at (0.035, 0.535, 1.894)
C5: at (-2.556, 0.939, 0.672)
C6: at (-2.427, 2.412, -1.795)
C7: at (-5.021, 2.774, -2.962)
O8: at (-4.952, 4.220, -5.216)
C9: at (1.805, -0.898, 0.173)
C10: at (1.163, -3.260, -0.805)
C11: at (2.840, -4.489, -2.407)
N12: at (5.080, -3.549, -3.091)
C13: at (5.691, -1.297, -2.134)
C14: at (4.143, 0.079, -0.518)
H15: at (2.079, -1.907, 7.749)
H16: at (-0.762, -2.792, 4.187)
H17: at (-1.753, 0.043, 5.550)
H18: at (0.880, 2.382, 2.252)
H19: at (-3.758, 1.954, 2.014)
H20: at (-3.461, -0.891, 0.347)
H21: at (-1.573, 4.262, -1.468)
H22: at (-1.212, 1.415, -3.136)
H23: at (-6.242, 3.815, -1.673)
H24: at (-5.901, 0.930, -3.298)
H25: at (-3.904, 3.351, -6.412)
H26: at (-0.623, -4.148, -0.351)
H27: at (2.360, -6.319, -3.187)
H28: at (7.516, -0.556, -2.685)
H29: at (4.768, 1.881, 0.217)

SMILES: O=CC[C@H](CCCO)c1ccncc1

---

N1: at (-3.953, 3.925, 5.173)
N2: at (-3.370, 3.196, 3.236)
C3: at (-2.682, 2.334, 1.032)
C4: at (-0.761, 0.410, 0.876)
C5: at (0.063, -0.621, -1.288)
C6: at (2.058, -2.610, -1.368)
O7: at (4.207, -1.845, -2.794)
H8: at (-3.641, 3.150, -0.567)
H9: at (0.031, -0.230, 2.656)
H10: at (-0.697, 0.002, -3.086)
H11: at (2.595, -3.140, 0.556)
H12: at (1.370, -4.302, -2.319)
H13: at (4.784, -0.270, -2.102)

SMILES: [N-]=[N+]=C/C=C/CO

---

C1: at (-1.817, 3.130, 5.118)
C2: at (-1.842, 3.031, 2.843)
C3: at (-1.902, 2.948, 0.087)
C4: at (-0.058, 1.116, -1.107)
N5: at (0.161, 0.962, -3.511)
O6: at (-1.487, 2.661, -4.741)
P7: at (2.097, -0.795, 0.816)
C8: at (-0.195, -3.091, 2.073)
C9: at (3.545, -2.740, -1.651)
H10: at (-1.776, 3.222, 7.122)
H11: at (-1.520, 4.827, -0.673)
H12: at (-3.799, 2.464, -0.562)
H13: at (-1.113, 2.348, -6.487)
H14: at (0.850, -4.536, 3.105)
H15: at (-1.276, -3.990, 0.566)
H16: at (-1.473, -2.161, 3.385)
H17: at (4.659, -4.197, -0.712)
H18: at (2.146, -3.615, -2.876)
H19: at (4.807, -1.591, -2.796)

SMILES: C#CC/C(=N\O)P(C)C